Calculated deprotonation enthalpies (isolated molecules, 298.15 K, ±0.019 eV)

CC(=O)OC(C)=[N+]=[N-]:

ion formed,atom,deprotonation enthalpy (eV)
[CH2-]C(=O)OC(C)=[N+]=[N-],C,15.637

CC(=[N+]=[N-])B(O)O:

ion formed,atom,deprotonation enthalpy (eV)
CC(=[N+]=[N-])B([O-])O,O,15.126

CC(=[N+]=[N-])C(=O)O:

ion formed,atom,deprotonation enthalpy (eV)
CC(=[N+]=[N-])C(=O)[O-],O,14.676